Calculated positions (Å), relaxed molecules. Atoms in no particular order

atom x y z
H1 -0.794 -0.433 0.015
H2 -0.069 4.729 -1.067
H3 0.932 2.941 -0.712
H4 -2.872 3.417 -0.932
F5 -1.627 5.636 -0.234
O6 2.474 -3.704 0.979
C7 1.020 -1.441 0.332
C8 -1.791 3.405 -0.887
F9 -1.500 5.185 -2.365
C10 0.286 -0.354 0.036
H11 0.310 -5.025 2.371
H12 -1.748 1.383 -0.469
C13 1.264 -3.769 0.947
H14 -0.462 -5.074 0.781
H15 1.101 -5.881 1.048
N16 0.482 -2.684 0.617
C17 0.298 2.084 -0.536
H18 1.997 0.919 -0.205
C19 -1.137 2.261 -0.626
H20 2.099 -1.422 0.370
H21 -0.517 -2.795 0.609
C22 0.495 -5.017 1.297
C23 0.913 0.915 -0.244
C24 -1.153 4.722 -1.130

Bonds of each atom but hydrogen, with their lengths:
F5: C24 1.365
O6: C13 1.212
C7: C10 1.345, N16 1.384, H20 1.080
C8: H4 1.082, C19 1.343, C24 1.483
F9: C24 1.364
C10: H1 1.083, C7 1.345, C23 1.443
C13: O6 1.212, N16 1.378, C22 1.507
N16: C7 1.384, C13 1.378, H21 1.005
C17: H3 1.080, C19 1.449, C23 1.353
C19: C8 1.343, H12 1.081, C17 1.449
C22: H11 1.090, C13 1.507, H14 1.089, H15 1.084
C23: C10 1.443, C17 1.353, H18 1.085
C24: H2 1.086, F5 1.365, C8 1.483, F9 1.364

Double bonds: O6=C13, C7=C10, C8=C19, C17=C23

C7=C10 E: N16 and C23 on opposite sides
C23=C17 Z: C10 and C19 on the same side
C19=C8 Z: C17 and C24 on the same side

SMILES: CC(=O)N/C=C/C=C\C=C/C(F)F

Atoms in the order of the SMILES: C22, C13, O6, N16, C7, C10, C23, C17, C19, C8, C24, F5, F9


atom x y z
C1 -1.128 1.153 2.094
H2 -0.846 2.037 2.668
H3 1.605 0.714 -2.342
C4 -2.254 1.551 1.166
H5 1.211 -2.908 -0.338
C6 2.040 -0.443 -0.028
O7 -3.268 2.088 1.876
H8 0.679 -0.599 -3.073
H9 -0.239 -1.893 -0.506
H10 0.465 -2.695 -1.925
N11 1.580 -1.071 -1.258
C12 0.702 -2.196 -0.987
O13 -2.282 1.422 -0.025
C14 0.923 -0.109 -2.133
H15 0.002 0.299 -1.698
H16 -1.537 0.442 2.815
C17 0.016 0.593 1.390
H18 2.750 0.342 -0.288
C19 0.960 0.138 0.795
H20 -3.954 2.320 1.238
H21 2.577 -1.188 0.559

Bonds of each atom but hydrogen, with their lengths:
C1: H2 1.091, C4 1.512, H16 1.092, C17 1.455
C4: C1 1.512, O7 1.349, O13 1.198
C6: N11 1.456, H18 1.090, C19 1.477, H21 1.090
O7: C4 1.349, H20 0.965
N11: C6 1.456, C12 1.453, C14 1.457
C12: H5 1.090, H9 1.099, H10 1.089, N11 1.453
O13: C4 1.198
C14: H3 1.089, H8 1.088, N11 1.457, H15 1.097
C17: C1 1.455, C19 1.205
C19: C6 1.477, C17 1.205

Double bond: C4=O13
Triple bond: C17#C19

SMILES: CN(C)CC#CCC(=O)O

Atoms in the order of the SMILES: C14, N11, C12, C6, C19, C17, C1, C4, O13, O7


atom x y z
H1 0.529 -0.541 -2.316
H2 -1.803 -0.825 1.806
C3 0.346 1.168 0.827
C4 0.017 3.509 -0.376
H5 -1.061 0.234 -0.602
H6 0.162 -3.297 -0.939
H7 1.867 -1.687 -1.858
O8 -0.696 1.440 3.139
H9 -0.118 4.449 -0.848
C10 -0.140 -2.274 -1.097
N11 -1.077 -0.203 1.493
C12 0.877 -1.313 -1.646
H13 1.166 -1.552 0.539
C14 -0.538 0.906 2.078
H15 1.395 0.959 1.032
H16 -1.168 -2.143 -1.404
C17 0.456 -1.218 -0.208
C18 0.179 2.447 0.171
C19 -0.389 -0.060 0.206

Bonds of each atom but hydrogen, with their lengths:
C3: C14 1.554, H15 1.089, C18 1.447, C19 1.560
C4: H9 1.060, C18 1.206
O8: C14 1.198
C10: H6 1.078, C12 1.503, H16 1.081, C17 1.504
N11: H2 1.006, C14 1.365, C19 1.466
C12: H1 1.080, H7 1.079, C10 1.503, C17 1.501
C14: C3 1.554, O8 1.198, N11 1.365
C17: C10 1.504, C12 1.501, H13 1.083, C19 1.492
C18: C3 1.447, C4 1.206
C19: C3 1.560, H5 1.091, N11 1.466, C17 1.492

Double bond: O8=C14
Triple bond: C4#C18

SMILES: C#C[C@H]1C(=O)N[C@@H]1C1CC1

Atoms in the order of the SMILES: C4, C18, C3, C14, O8, N11, C19, C17, C12, C10


atom x y z
H1 1.047 0.591 -2.273
C2 1.582 -0.795 -0.016
C3 -0.566 -2.239 0.334
H4 2.459 -0.786 -0.660
O5 1.071 -2.740 -1.310
C6 -0.125 2.227 -1.545
H7 -1.170 -2.316 2.256
C8 0.614 1.063 -1.401
H9 1.894 -0.935 1.018
H10 0.380 0.656 1.951
N11 -0.295 -2.281 1.750
N12 -2.066 5.012 -0.669
H13 -0.928 2.748 1.712
C14 0.745 -1.989 -0.418
C15 0.806 0.491 -0.143
C16 -0.682 2.834 -0.418
H17 -0.272 2.669 -2.519
H18 0.201 -3.138 1.971
C19 -1.447 4.039 -0.558
C20 0.244 1.104 0.976
C21 -0.496 2.270 0.846
H22 -0.604 -3.718 -0.876
O23 -1.180 -3.393 -0.170
H24 -1.216 -1.376 0.159

Bonds of each atom but hydrogen, with their lengths:
C2: H4 1.088, H9 1.089, C14 1.513, C15 1.507
C3: N11 1.442, C14 1.532, O23 1.401, H24 1.094
O5: C14 1.211
C6: C8 1.386, C16 1.396, H17 1.080
C8: H1 1.082, C6 1.386, C15 1.395
N11: C3 1.442, H7 1.011, H18 1.015
N12: C19 1.159
C14: C2 1.513, C3 1.532, O5 1.211
C15: C2 1.507, C8 1.395, C20 1.394
C16: C6 1.396, C19 1.434, C21 1.397
C19: N12 1.159, C16 1.434
C20: H10 1.082, C15 1.394, C21 1.387
C21: H13 1.079, C16 1.397, C20 1.387
O23: C3 1.401, H22 0.967

Double bond: O5=C14
Triple bond: N12#C19
Aromatic bonds: C6:C8, C6:C16, C8:C15, C15:C20, C16:C21, C20:C21

C3 [C@H]: H24, N11, O23 anticlockwise seen from C14

SMILES: N#Cc1ccc(CC(=O)[C@H](N)O)cc1

Atoms in the order of the SMILES: N12, C19, C16, C6, C8, C15, C2, C14, O5, C3, N11, O23, C20, C21


atom x y z
C1 -0.590 -3.074 4.130
H2 2.131 1.287 -1.558
H3 2.345 1.213 0.728
N4 -1.020 -3.814 4.911
H5 -0.254 -3.540 1.528
C6 0.566 -1.664 0.889
H7 0.057 -0.448 -3.820
H8 -1.314 -0.966 -1.888
C9 0.884 -0.017 2.613
O10 -1.101 2.434 0.174
H11 1.738 0.001 -3.536
C12 1.596 0.551 0.314
C13 -0.055 -2.162 3.162
C14 -1.732 1.148 -1.807
H15 1.215 0.966 2.923
H16 -0.224 2.689 -1.684
C17 -0.886 -0.069 -1.434
H18 0.485 1.254 -3.592
C19 0.984 -0.379 1.264
H20 0.664 -1.972 -0.143
H21 0.282 -0.595 4.591
H22 -1.875 3.265 -1.491
C23 0.708 0.231 -3.272
C24 -1.197 2.451 -1.238
H25 -2.740 0.979 -1.422
H26 -0.293 1.965 0.404
N27 0.511 0.028 -1.848
C28 0.056 -2.548 1.824
H29 -0.924 -0.209 -0.359
C30 0.365 -0.890 3.554
H31 -1.815 1.243 -2.891
C32 1.433 0.643 -1.029

Bonds of each atom but hydrogen, with their lengths:
C1: N4 1.159, C13 1.434
N4: C1 1.159
C6: C19 1.402, H20 1.081, C28 1.384
C9: H15 1.083, C19 1.400, C30 1.385
O10: C24 1.415, H26 0.962
C12: H3 1.082, C19 1.464, C32 1.356
C13: C1 1.434, C28 1.397, C30 1.396
C14: C17 1.528, C24 1.519, H25 1.092, H31 1.091
C17: H8 1.093, C14 1.528, N27 1.460, H29 1.085
C19: C6 1.402, C9 1.400, C12 1.464
C23: H7 1.089, H11 1.088, H18 1.095, N27 1.452
C24: O10 1.415, C14 1.519, H16 1.096, H22 1.089
N27: C17 1.460, C23 1.452, C32 1.378
C28: H5 1.081, C6 1.384, C13 1.397
C30: C9 1.385, C13 1.396, H21 1.081
C32: H2 1.087, C12 1.356, N27 1.378

Double bond: C12=C32
Triple bond: C1#N4
Aromatic bonds: C6:C19, C6:C28, C9:C19, C9:C30, C13:C28, C13:C30

C32=C12 Z: N27 and C19 on the same side

SMILES: CN(/C=C\c1ccc(C#N)cc1)CCCO

Atoms in the order of the SMILES: C23, N27, C32, C12, C19, C9, C30, C13, C1, N4, C28, C6, C17, C14, C24, O10


atom x y z
H1 -2.293 1.630 0.449
F2 2.096 0.590 -0.932
H3 1.160 -0.458 1.296
H4 -1.455 -1.926 0.613
N5 -1.308 1.533 0.623
C6 1.262 -0.464 -0.847
F7 0.474 -0.426 -1.925
C8 -0.898 -1.017 0.517
C9 0.489 -0.438 0.439
F10 2.025 -1.562 -0.947
H11 -0.749 2.260 0.213
C12 -0.804 0.278 0.503

Bonds of each atom but hydrogen, with their lengths:
F2: C6 1.347
N5: H1 1.005, H11 1.005, C12 1.358
C6: F2 1.347, F7 1.336, C9 1.501, F10 1.341
F7: C6 1.336
C8: H4 1.070, C9 1.505, C12 1.298
C9: H3 1.089, C6 1.501, C8 1.505, C12 1.479
F10: C6 1.341
C12: N5 1.358, C8 1.298, C9 1.479

Double bond: C8=C12

SMILES: NC1=C[C@H]1C(F)(F)F

Atoms in the order of the SMILES: N5, C12, C8, C9, C6, F10, F2, F7